Conformers, calculated (isolated molecules, atoms numbered as in the SMILES, hydrogens last, machine-learned potential, ±0.4 kJ/mol):

Nc1ccc(CC=C=CC2CC2)cc1:

conformer,shape,relative energy (kJ/mol)
1,H15-N1-C2-C3 27°; C4-C5-C6-C7 61°; C5-C6-C7-C8 -117°; C8-C9-C10-C11 145°,0.0
2,H15-N1-C2-C3 -156°; C4-C5-C6-C7 -52°; C5-C6-C7-C8 121°; C8-C9-C10-C11 147°,0.1
3,H15-N1-C2-C3 28°; C4-C5-C6-C7 -90°; C5-C6-C7-C8 -121°; C8-C9-C10-C11 -146°,0.4
4,H15-N1-C2-C3 27°; C4-C5-C6-C7 -125°; C5-C6-C7-C8 -119°; C8-C9-C10-C11 -82°,0.8

Nc1ccc(CC=C=CCCl)cc1:

conformer,shape,relative energy (kJ/mol)
1,H14-N1-C2-C3 -156°; C4-C5-C6-C7 75°; C5-C6-C7-C8 -109°; C8-C9-C10-Cl11 -114°,0.0
2,H14-N1-C2-C3 -27°; C4-C5-C6-C7 77°; C5-C6-C7-C8 -113°; C8-C9-C10-Cl11 -115°,0.1
3,H14-N1-C2-C3 155°; C4-C5-C6-C7 -108°; C5-C6-C7-C8 -101°; C8-C9-C10-Cl11 -109°,0.1
4,H14-N1-C2-C3 -156°; C4-C5-C6-C7 -69°; C5-C6-C7-C8 116°; C8-C9-C10-Cl11 -117°,0.9
5,H14-N1-C2-C3 27°; C4-C5-C6-C7 -96°; C5-C6-C7-C8 -115°; C8-C9-C10-Cl11 116°,1.4